Calculated heats of reaction (isolated molecules, 298.15 K, ±0.02 eV)

reaction	type	ΔH (eV)	Gibbs energy of reaction (eV)
C=C(C1CC1)P(C)C + [H][H] = CC(C1CC1)P(C)C	hydrogenation of the C=C bond	-1.254	-0.880
C=C(C1CC1)P(C)C + Br = CP(C)C(C)(Br)C1CC1	addition of hydrogen bromide to the C=C bond	-0.819	-0.326